# Calculated bond lengths and angles (isolated molecules, atoms numbered as in the SMILES, hydrogens last)

## N#CC[C@H](N)C(=O)NCO

bond	length (Å)
N1#C2	1.156
C2-C3	1.461
C3-C4	1.535
C4-N5	1.454
C4-C6	1.527
C6=O7	1.224
C6-N8	1.345
N8-C9	1.445
C9-O10	1.401

angle	value (degrees)
N1-C2-C3	176.8
C2-C3-C4	110.1
C3-C4-N5	115.4
C3-C4-C6	108.6
N5-C4-C6	110.8
C4-C6-O7	121.7
C4-C6-N8	115.4
O7-C6-N8	122.9
C6-N8-C9	118.9
N8-C9-O10	112.7

## N#CC[C@H](N)C(=O)NCOC(F)(F)F

bond	length (Å)
N1#C2	1.156
C2-C3	1.461
C3-C4	1.535
C4-N5	1.454
C4-C6	1.528
C6=O7	1.214
C6-N8	1.362
N8-C9	1.412
C9-O10	1.448
O10-C11	1.339
C11-F12	1.341
C11-F13	1.336
C11-F14	1.319

angle	value (degrees)
N1-C2-C3	176.5
C2-C3-C4	109.9
C3-C4-N5	115.5
C3-C4-C6	108.6
N5-C4-C6	111.1
C4-C6-O7	122.0
C4-C6-N8	114.0
O7-C6-N8	123.9
C6-N8-C9	121.0
N8-C9-O10	107.8
C9-O10-C11	114.6
O10-C11-F12	112.3
O10-C11-F13	112.6
O10-C11-F14	108.5

## N#CC[C@H](N)C(=O)NCc1ccncc1

bond	length (Å)
N1#C2	1.157
C2-C3	1.462
C3-C4	1.538
C4-N5	1.454
C4-C6	1.534
C6=O7	1.221
C6-N8	1.345
N8-C9	1.445
C9-C10	1.509
C10:C11	1.390
C11:C12	1.390
C12:N13	1.334
N13:C14	1.337
C14:C15	1.389
C15:C10	1.392

angle	value (degrees)
N1-C2-C3	174.8
C2-C3-C4	109.4
C3-C4-N5	115.1
C3-C4-C6	108.1
N5-C4-C6	111.7
C4-C6-O7	120.5
C4-C6-N8	114.8
O7-C6-N8	124.7
C6-N8-C9	122.0
N8-C9-C10	112.7
C9-C10-C11	120.9
C9-C10-C15	121.5
C11-C10-C15	117.6
C10-C11-C12	119.1

## N#CCCNC(=O)[C@H](N)[SiH3]

bond	length (Å)
N1#C2	1.156
C2-C3	1.462
C3-C4	1.533
C4-N5	1.441
N5-C6	1.347
C6=O7	1.225
C6-C8	1.516
C8-N9	1.471
C8-Si10	1.899

angle	value (degrees)
N1-C2-C3	177.3
C2-C3-C4	110.9
C3-C4-N5	111.9
C4-N5-C6	120.8
N5-C6-O7	123.2
N5-C6-C8	115.8
O7-C6-C8	121.0
C6-C8-N9	111.7
C6-C8-Si10	107.9
N9-C8-Si10	115.4

## N#CCCNC(=O)[C@H](N)c1ccc([N+](=O)[O-])cc1

bond	length (Å)
N1#C2	1.156
C2-C3	1.462
C3-C4	1.534
C4-N5	1.443
N5-C6	1.349
C6=O7	1.220
C6-C8	1.532
C8-N9	1.459
C8-C10	1.512
C10:C11	1.396
C11:C12	1.386
C12:C13	1.387
C13-N14	1.468
N14=O15	1.222
N14-O16	1.222
C13:C17	1.385
C17:C18	1.389
C18:C10	1.394

angle	value (degrees)
N1-C2-C3	176.5
C2-C3-C4	110.6
C3-C4-N5	112.0
C4-N5-C6	120.8
N5-C6-O7	123.7
N5-C6-C8	114.9
O7-C6-C8	121.4
C6-C8-N9	110.7
C6-C8-C10	107.9
N9-C8-C10	111.4
C8-C10-C11	119.0
C8-C10-C18	121.4
C11-C10-C18	119.6
C10-C11-C12	120.6

## N#CCCNC(=O)CN

bond	length (Å)
N1#C2	1.156
C2-C3	1.462
C3-C4	1.532
C4-N5	1.440
N5-C6	1.350
C6=O7	1.221
C6-C8	1.519
C8-N9	1.459

angle	value (degrees)
N1-C2-C3	177.5
C2-C3-C4	111.0
C3-C4-N5	112.1
C4-N5-C6	120.6
N5-C6-O7	123.3
N5-C6-C8	115.0
O7-C6-C8	121.7
C6-C8-N9	112.5